**Reaction energies (computed, isolated molecules, 298.15 K, from a machine-learned potential, ±2 kJ/mol)**

reaction                                                                        type                                                                heat of reaction (kJ/mol)
CC(F)F + CSCS(C)=O ⇌ CS(=O)CSCC(F)F + C (methane)                               reverse of the exchange of groups with methane                      -6.8
CS(=O)CS(=O)CC(F)F + O (water) ⇌ CS(=O)CSCC(F)F + OO (hydrogen peroxide)        reverse of the oxidation of the sulfur atom with hydrogen peroxide  194.5
CS(=O)CSC(Cl)C(F)F + Cl (hydrogen chloride) ⇌ CS(=O)CSCC(F)F + ClCl (chlorine)  reverse of the chlorination of a saturated carbon                   103.1
CCSCS(C)=O + FCF ⇌ CS(=O)CSCC(F)F + C (methane)                                 reverse of the exchange of groups with methane                      -36.3
C[N+](C)([O-])CCC=NO + O (water) ⇌ C[N+](C)([O-])CCC=O + NO (hydroxylamine)     reverse of the oxime formation                                      48.3
C=O (formaldehyde) + CCC[N+](C)(C)[O-] ⇌ C[N+](C)([O-])CCC=O + C (methane)      reverse of the exchange of groups with methane                      -49.9
C[N+](C)([O-])CCC(O)O ⇌ C[N+](C)([O-])CCC=O + O (water)                         reverse of the hydration of the carbonyl group                      56.7
CC=O (acetaldehyde) + CC[N+](C)(C)[O-] ⇌ C[N+](C)([O-])CCC=O + C (methane)      reverse of the exchange of groups with methane                      -13.7
O=S(=O)(O)COCCl + Cl (hydrogen chloride) ⇌ COCS(=O)(=O)O + ClCl (chlorine)      reverse of the chlorination of a saturated carbon                   122.2
COC(Cl)S(=O)(=O)O + Cl (hydrogen chloride) ⇌ COCS(=O)(=O)O + ClCl (chlorine)    reverse of the chlorination of a saturated carbon                   110.9
CB(CCl)CC(C)C + Cl (hydrogen chloride) ⇌ CB(C)CC(C)C + ClCl (chlorine)          reverse of the chlorination of a saturated carbon                   110.7
CCB(C)C + CCC (propane) ⇌ CB(C)CC(C)C + C (methane)                             reverse of the exchange of groups with methane                      -18.8
CB(C)C(Cl)C(C)C + Cl (hydrogen chloride) ⇌ CB(C)CC(C)C + ClCl (chlorine)        reverse of the chlorination of a saturated carbon                   131.0
NC(=O)C1COC(Cl)C1 + Cl (hydrogen chloride) ⇌ NC(=O)C1CCOC1 + ClCl (chlorine)    reverse of the chlorination of a saturated carbon                   142.9
N (ammonia) + O=C(O)C1CCOC1 ⇌ NC(=O)C1CCOC1 + O (water)                         reverse of the hydrolysis of the C(=O)-N bond                       -8.3
NC(=O)C1CCOC1Cl + Cl (hydrogen chloride) ⇌ NC(=O)C1CCOC1 + ClCl (chlorine)      reverse of the chlorination of a saturated carbon                   140.7
CC1CCOC1 + NC=O (formamide) ⇌ NC(=O)C1CCOC1 + C (methane)                       reverse of the exchange of groups with methane                      -39.0
Brc1cocc1C1CC=CCC1 ⇌ C=Cc1cocc1Br + C=CC=C (1,3-butadiene)                      reverse of the Diels-Alder reaction with 1,3-butadiene              163.0
C=C (ethylene) + Cc1cocc1Br ⇌ C=Cc1cocc1Br + C (methane)                        reverse of the exchange of groups with methane                      -22.5
CC(Br)c1cocc1Br ⇌ C=Cc1cocc1Br + Br (hydrogen bromide)                          reverse of the addition of hydrogen bromide to the C=C bond         67.4
CC(O)c1cocc1Br ⇌ C=Cc1cocc1Br + O (water)                                       reverse of the addition of water to the C=C bond                    43.7